Calculated positions (Å), a relaxed molecule. Atoms in the order of the SMILES, hydrogens last

NC(=O)[C@@H](Br)CCC1CCC1

Bonds of each atom but hydrogen, with their lengths:
N1: C2 1.347, H12 1.002, H13 1.004
C2: N1 1.347, O3 1.217, C4 1.525
O3: C2 1.217
C4: C2 1.525, Br5 1.962, C6 1.522, H14 1.086
Br5: C4 1.962
C6: C4 1.522, C7 1.521, H15 1.092, H16 1.092
C7: C6 1.521, C8 1.513, H17 1.093, H18 1.094
C8: C7 1.513, C9 1.545, C11 1.547, H19 1.093
C9: C8 1.545, C10 1.544, H20 1.088, H21 1.091
C10: C9 1.544, C11 1.544, H22 1.089, H23 1.087
C11: C8 1.547, C10 1.544, H24 1.092, H25 1.088

Angles: N1–C2–O3 124°, N1–C2–C4 119°, O3–C2–C4 117°, C2–C4–Br5 114°, C2–C4–C6 111°, Br5–C4–C6 110°, C4–C6–C7 115°, C6–C7–C8 111°, C7–C8–C9 119°, C7–C8–C11 119°, C9–C8–C11 88°, C8–C9–C10 88°, C9–C10–C11 88°, C8–C11–C10 88°

C4 [C@@H]: H14, Br5, C6 clockwise seen from C2

atom x y z
N1 -0.505 0.936 -3.498
C2 -0.136 1.628 -2.403
O3 0.990 2.055 -2.224
C4 -1.164 1.884 -1.306
Br5 -2.986 1.306 -1.750
C6 -0.715 1.262 0.009
C7 -0.510 -0.244 -0.043
C8 -0.054 -0.787 1.293
C9 0.408 -2.258 1.387
C10 1.498 -1.804 2.382
C11 1.335 -0.371 1.831
H12 -1.450 0.629 -3.628
H13 0.184 0.790 -4.213
H14 -1.251 2.962 -1.207
H15 -1.442 1.521 0.781
H16 0.228 1.749 0.266
H17 -1.436 -0.738 -0.349
H18 0.248 -0.481 -0.796
H19 -0.814 -0.594 2.055
H20 -0.314 -3.003 1.714
H21 0.849 -2.578 0.442
H22 1.144 -1.873 3.410
H23 2.478 -2.269 2.313
H24 2.023 -0.185 1.004
H25 1.392 0.459 2.532